# Conformers of CC(C)(C)c1csc(O)n1, computed (isolated molecules, atoms numbered as in the SMILES, hydrogens last, ±0.4 kJ/mol)

conformer,shape,energy above the lowest (kJ/mol)
1,C1-C2-C5-C6 0°; S7-C8-O9-H21 -180°,0.0
2,C1-C2-C5-C6 -60°; S7-C8-O9-H21 -180°,10.6
3,C1-C2-C5-C6 0°; S7-C8-O9-H21 0°,15.2
4,C1-C2-C5-C6 -180°; S7-C8-O9-H21 1°,26.3